# Computed bond dissociation enthalpy by substituent (gas phase, 298.15 K, ±2 kJ/mol)

substituent,molecule,product,bond dissociation enthalpy (kJ/mol)
4-cyanophenyl,C=CC(OC(=O)CCC#N)c1ccc(C#N)cc1,C=[C]C(OC(=O)CCC#N)c1ccc(C#N)cc1 + [H],458
cyclobutyl,C=CC(OC(=O)CCC#N)C1CCC1,C=[C]C(OC(=O)CCC#N)C1CCC1 + [H],459
methoxymethyl,C=CC(COC)OC(=O)CCC#N,C=[C]C(COC)OC(=O)CCC#N + [H],459
ethyl,C=CC(CC)OC(=O)CCC#N,C=[C]C(CC)OC(=O)CCC#N + [H],459
H,C=CCOC(=O)CCC#N,C=[C]COC(=O)CCC#N + [H],461
hydroxy,C=CC(O)OC(=O)CCC#N,C=[C]C(O)OC(=O)CCC#N + [H],469